Computed bond dissociation enthalpies (gas phase, 298.15 K, from a machine-learned potential, ±0.5 kcal/mol):

**C#CC1CCCC1C=O**

bond	radicals formed	bond dissociation enthalpy (kcal/mol)
C-H	[C]#CC1CCCC1C=O + hydrogen atom ([H])	133.0
C-C	[C]#C + O=CC1[CH]CCC1	121.7
C-H	C#CC1[CH]CCC1C=O + hydrogen atom ([H])	98.1
C-H	C#CC1C[CH]CC1C=O + hydrogen atom ([H])	96.8
C-H	C#CC1CC[CH]C1C=O + hydrogen atom ([H])	96.4
C-H	C#CC1CCCC1[C]=O + hydrogen atom ([H])	89.6
C-H	C#CC1CCC[C]1C=O + hydrogen atom ([H])	87.0
C-H	C#C[C]1CCCC1C=O + hydrogen atom ([H])	84.4
C-C	C#CC1[CH]CCC1 + formyl radical ([CH]=O)	81.5

**FC1CCC(Cl)CC1**

bond	radicals formed	bond dissociation enthalpy (kcal/mol)
C-F	fluorine atom ([F]) + ClC1CC[CH]CC1	115.7
C-H	FC1[CH]CC(Cl)CC1 + hydrogen atom ([H])	100.9
C-H	F[C]1CCC(Cl)CC1 + hydrogen atom ([H])	99.0
C-H	FC1C[CH]C(Cl)CC1 + hydrogen atom ([H])	98.7
C-H	FC1CC[C](Cl)CC1 + hydrogen atom ([H])	97.1
C-Cl	FC1CC[CH]CC1 + chlorine atom ([Cl])	86.5

**CC(C)C1CNCCO1**

bond	radicals formed	bond dissociation enthalpy (kcal/mol)
C-H	[CH2]C(C)C1CNCCO1 + hydrogen atom ([H])	102.4
C-H	C[C](C)C1CNCCO1 + hydrogen atom ([H])	97.5
C-H	CC(C)C1CNC[CH]O1 + hydrogen atom ([H])	96.9
C-H	CC(C)[C]1CNCCO1 + hydrogen atom ([H])	96.1
N-H	CC(C)C1C[N]CCO1 + hydrogen atom ([H])	94.6
C-H	CC(C)C1CN[CH]CO1 + hydrogen atom ([H])	92.9
C-H	CC(C)C1[CH]NCCO1 + hydrogen atom ([H])	92.7
C-C	methyl radical ([CH3]) + C[CH]C1CNCCO1	88.9
C-C	isopropyl radical (C[CH]C) + [CH]1CNCCO1	87.1

**CN(C)CNC(=O)CO**

bond	radicals formed	bond dissociation enthalpy (kcal/mol)
N-H	CN(C)C[N]C(=O)CO + hydrogen atom ([H])	107.9
O-H	CN(C)CNC(=O)C[O] + hydrogen atom ([H])	105.5
C-N	CN(C)C[NH] + O=[C]CO	99.6
C-H	CN(C)[CH]NC(=O)CO + hydrogen atom ([H])	93.0
C-O	[CH2]C(=O)NCN(C)C + hydroxyl radical ([OH])	92.2
C-H	[CH2]N(C)CNC(=O)CO + hydrogen atom ([H])	92.0
C-N	[CH2]N(C)C + [NH]C(=O)CO	91.5
C-C	CN(C)CN[C]=O + [CH2]O	85.5
C-H	CN(C)CNC(=O)[CH]O + hydrogen atom ([H])	84.9
C-N	methyl radical ([CH3]) + C[N]CNC(=O)CO	79.7
C-N	C[N]C + [CH2]NC(=O)CO	76.3

**NC(S)C(=O)NCCO**

bond	radicals formed	bond dissociation enthalpy (kcal/mol)
N-H	NC(S)C(=O)[N]CCO + hydrogen atom ([H])	111.8
O-H	NC(S)C(=O)NCC[O] + hydrogen atom ([H])	107.1
N-H	[NH]C(S)C(=O)NCCO + hydrogen atom ([H])	102.3
C-N	[NH]C(=O)C(N)S + [CH2]CO	101.1
C-N	NC(S)[C]=O + [NH]CCO	99.9
C-O	[CH2]CNC(=O)C(N)S + hydroxyl radical ([OH])	96.6
C-H	NC(S)C(=O)N[CH]CO + hydrogen atom ([H])	94.5
C-H	NC(S)C(=O)NC[CH]O + hydrogen atom ([H])	92.8
S-H	NC([S])C(=O)NCCO + hydrogen atom ([H])	89.1
C-C	[CH2]NC(=O)C(N)S + [CH2]O	81.9
C-C	N[CH]S + O=[C]NCCO	80.1
C-H	N[C](S)C(=O)NCCO + hydrogen atom ([H])	79.3
C-N	amino radical ([NH2]) + O=C([CH]S)NCCO	78.5
C-S	N[CH]C(=O)NCCO + sulfanyl radical ([SH])	62.5

**O=C=CC(F)(F)F**

bond	radicals formed	bond dissociation enthalpy (kcal/mol)
C-F	O=C=C[C](F)F + fluorine atom ([F])	122.1
C-H	O=C=[C]C(F)(F)F + hydrogen atom ([H])	109.3
C-C	[CH]=C=O + F[C](F)F	100.1